Vibrations, computed (isolated molecules, harmonic):

**CN/C(=N/[C@H]1CCCC[C@@H]1NCC1CCCCCC1)c1ccco1, C20H33N3O**

Frequencies (harmonic, cm-1): 12, 15, 25, 48, 52, 69, 89, 98, 116, 131, 148, 161, 176, 180, 196, 203, 228, 254, 256, 293, 298, 313, 338, 362, 378, 396, 420, 430, 445, 448, 460, 477, 500, 524, 538, 552, 606, 626, 647, 733, 747, 757, 762, 790, 804, 814, 832, 838, 846, 860, 867, 876, 889, 900, 907, 925, 943, 950, 957, 973, 976, 996, 1033, 1039, 1047, 1050, 1056, 1066, 1073, 1080, 1095, 1099, 1114, 1118, 1139, 1140, 1155, 1156, 1171, 1180, 1195, 1203, 1215, 1226, 1226, 1234, 1240, 1254, 1259, 1264, 1276, 1285, 1305, 1313, 1317, 1319, 1328, 1345, 1359, 1362, 1372, 1373, 1379, 1383, 1384, 1392, 1397, 1400, 1401, 1402, 1410, 1414, 1418, 1459, 1483, 1486, 1489, 1490, 1491, 1492, 1494, 1497, 1504, 1507, 1509, 1510, 1512, 1514, 1530, 1560, 1629, 1685, 2948, 2991, 2997, 3005, 3009, 3011, 3012, 3017, 3018, 3020, 3022, 3023, 3025, 3029, 3030, 3050, 3055, 3057, 3062, 3066, 3067, 3069, 3074, 3078, 3084, 3086, 3104, 3146, 3262, 3279, 3291, 3502, 3659
Zero-point energy: 322.9 kcal/mol
Entropy at 298.15 K (vibrations below 60 cm^-1 counted as 60): 673.8 J/(mol K)
Rotational constants (GHz): 0.268, 0.153, 0.124

**CN/C(=N\[C@H]1CCCC[C@H]1NCC1CCCCCC1)c1ccco1, C20H33N3O**

Frequencies (harmonic, cm-1): 10, 13, 25, 30, 50, 60, 69, 72, 97, 113, 144, 152, 177, 203, 212, 226, 229, 257, 260, 298, 300, 313, 331, 340, 354, 382, 399, 415, 444, 471, 516, 519, 547, 571, 592, 605, 609, 640, 671, 730, 743, 750, 800, 808, 813, 823, 826, 840, 841, 856, 860, 890, 893, 898, 900, 913, 916, 937, 963, 972, 978, 1002, 1010, 1016, 1026, 1031, 1053, 1064, 1067, 1086, 1090, 1095, 1104, 1108, 1139, 1148, 1152, 1155, 1173, 1179, 1184, 1197, 1215, 1223, 1225, 1232, 1236, 1258, 1262, 1273, 1285, 1289, 1302, 1306, 1324, 1333, 1334, 1340, 1348, 1359, 1371, 1376, 1380, 1381, 1388, 1388, 1389, 1397, 1404, 1407, 1408, 1418, 1419, 1466, 1481, 1484, 1485, 1487, 1491, 1494, 1499, 1503, 1505, 1506, 1512, 1518, 1519, 1530, 1532, 1565, 1639, 1710, 2902, 2925, 3008, 3012, 3016, 3017, 3018, 3025, 3030, 3032, 3035, 3038, 3041, 3042, 3043, 3047, 3053, 3056, 3071, 3073, 3074, 3075, 3078, 3086, 3093, 3094, 3104, 3126, 3261, 3280, 3292, 3496, 3626
Zero-point energy: 323.2 kcal/mol
Entropy at 298.15 K (vibrations below 60 cm^-1 counted as 60): 679.1 J/(mol K)
Rotational constants (GHz): 0.277, 0.147, 0.108

**CN/C(=N/[C@H]1CS1)[C@H]1[C@@H]2CCOC[C@H]2S[C@]1(C(=O)O)P(C)C, C14H23N2O3PS2**

Frequencies (harmonic, cm-1): 32, 41, 54, 62, 70, 82, 93, 102, 108, 116, 137, 159, 170, 170, 184, 202, 213, 216, 225, 247, 260, 268, 288, 298, 308, 337, 351, 358, 404, 416, 435, 446, 481, 495, 522, 556, 584, 612, 645, 660, 674, 686, 692, 710, 729, 762, 802, 817, 836, 863, 880, 884, 910, 920, 929, 938, 951, 971, 984, 988, 1013, 1035, 1064, 1071, 1085, 1117, 1120, 1136, 1145, 1162, 1164, 1178, 1186, 1190, 1198, 1225, 1241, 1261, 1291, 1309, 1320, 1322, 1328, 1332, 1337, 1361, 1369, 1382, 1392, 1400, 1410, 1414, 1461, 1464, 1467, 1478, 1481, 1482, 1483, 1487, 1502, 1510, 1521, 1581, 1675, 1789, 2983, 2985, 3021, 3031, 3034, 3039, 3039, 3060, 3094, 3102, 3105, 3114, 3115, 3118, 3118, 3118, 3132, 3136, 3141, 3149, 3229, 3610, 3760
Zero-point energy: 230.9 kcal/mol
Entropy at 298.15 K (vibrations below 60 cm^-1 counted as 60): 685.3 J/(mol K)
Rotational constants (GHz): 0.250, 0.227, 0.177

**CN/C(=N\O)c1ccc(S(N)(=O)=O)c(P(C)C)c1, C10H16N3O3PS**

Frequencies (harmonic, cm-1): 35, 43, 77, 86, 93, 102, 119, 137, 146, 155, 193, 201, 211, 230, 244, 269, 281, 283, 298, 332, 344, 344, 386, 396, 434, 462, 467, 485, 521, 527, 595, 602, 664, 686, 701, 710, 728, 732, 752, 768, 838, 840, 872, 886, 889, 918, 933, 955, 975, 1003, 1060, 1066, 1112, 1136, 1153, 1158, 1173, 1189, 1207, 1279, 1304, 1316, 1332, 1335, 1397, 1415, 1428, 1466, 1467, 1470, 1484, 1486, 1493, 1506, 1510, 1534, 1590, 1595, 1638, 1688, 3025, 3032, 3034, 3114, 3118, 3119, 3131, 3154, 3162, 3195, 3218, 3220, 3473, 3589, 3625, 3859
Zero-point energy: 167.3 kcal/mol
Entropy at 298.15 K (vibrations below 60 cm^-1 counted as 60): 599.0 J/(mol K)
Rotational constants (GHz): 0.552, 0.217, 0.174

**CN/C(=N/O)c1cccnc1, C7H9N3O**

Frequencies (harmonic, cm-1): 54, 97, 132, 195, 211, 233, 290, 308, 346, 353, 403, 462, 532, 575, 628, 678, 691, 725, 780, 826, 958, 982, 989, 1010, 1035, 1047, 1068, 1136, 1150, 1179, 1192, 1221, 1265, 1342, 1363, 1404, 1448, 1464, 1486, 1503, 1519, 1544, 1617, 1640, 1693, 3030, 3110, 3150, 3175, 3181, 3205, 3224, 3610, 3854
Zero-point energy: 100.5 kcal/mol
Entropy at 298.15 K (vibrations below 60 cm^-1 counted as 60): 413.6 J/(mol K)
Rotational constants (GHz): 2.067, 0.777, 0.616